# Enthalpies of homolysis (computed, isolated molecules, 298.15 K, from a machine-learned potential, ±0.5 kcal/mol)

## CS(=O)(=O)C1CCN(c2ccccc2)CC1

bond	radicals formed	enthalpy of homolysis (kcal/mol)
C-S	methyl radical ([CH3]) + O=[S](=O)C1CCN(c2ccccc2)CC1	71.2
C-S	C[S](=O)=O + [CH]1CCN(c2ccccc2)CC1	72.1
C-N	CS(=O)(=O)C1CC[N]CC1 + phenyl radical ([c]1ccccc1)	96.2
C-H	[CH2]S(=O)(=O)C1CCN(c2ccccc2)CC1 + hydrogen atom ([H])	104.4
C-H	CS(=O)(=O)[C]1CCN(c2ccccc2)CC1 + hydrogen atom ([H])	97.1
C-H	CS(=O)(=O)C1[CH]CN(c2ccccc2)CC1 + hydrogen atom ([H])	100.5
C-H	CS(=O)(=O)C1C[CH]N(c2ccccc2)CC1 + hydrogen atom ([H])	92.1
C-H	CS(=O)(=O)C1CCN(c2[c]cccc2)CC1 + hydrogen atom ([H])	111.6
C-H	CS(=O)(=O)C1CCN(c2c[c]ccc2)CC1 + hydrogen atom ([H])	112.3
C-H	CS(=O)(=O)C1CCN(c2cc[c]cc2)CC1 + hydrogen atom ([H])	113.6

## CC(CO)CCCl

bond	radicals formed	enthalpy of homolysis (kcal/mol)
C-C	methyl radical ([CH3]) + OC[CH]CCCl	88.9
C-C	C[CH]CCCl + [CH2]O	85.3
C-O	[CH2]C(C)CCCl + hydroxyl radical ([OH])	94.3
C-C	C[CH]CO + [CH2]CCl	88.0
C-C	[CH2]C(C)CO + [CH2]Cl	88.5
C-Cl	[CH2]CC(C)CO + chlorine atom ([Cl])	85.3
C-H	[CH2]C(CO)CCCl + hydrogen atom ([H])	100.9
C-H	C[C](CO)CCCl + hydrogen atom ([H])	96.0
C-H	CC([CH]O)CCCl + hydrogen atom ([H])	95.3
O-H	CC(C[O])CCCl + hydrogen atom ([H])	104.5
C-H	CC([CH]CCl)CO + hydrogen atom ([H])	98.3
C-H	CC(CO)C[CH]Cl + hydrogen atom ([H])	96.8